Calculated heats of reaction (isolated molecules, 298.15 K, from a machine-learned potential, ±3 kJ/mol):

reaction: type | ΔH (kJ/mol)
CC(=O)OOC(=O)CN + chlorine, ClCl = CC(=O)OOC(=O)C(N)Cl + hydrogen chloride, Cl: chlorination of a saturated carbon | -122.8
CC(=O)OOC(=O)CN + methane, C = ethane, CC + NCC(=O)OOC=O: exchange of groups with methane | 45.9
CC(=O)OOC(=O)CN + hydrogen, [H][H] = acetic acid, CC(=O)O + glycine, NCC(=O)O: reduction of the peroxide with hydrogen | -334.8
CC(=O)OOC(=O)CN + chlorine, ClCl = NCC(=O)OOC(=O)CCl + hydrogen chloride, Cl: chlorination of a saturated carbon | -89.6